Conformers of CC(C)(C)c1ccc(CCCc2cncnn2)c(B(O)O)c1 (calculated, gas phase, atoms numbered as in the SMILES, hydrogens last, ±0.004 eV)

| conformer | shape | energy above the lowest (eV) |
| --- | --- | --- |
| 1 | C1-C2-C5-C6 -57°; C7-C8-C9-C10 62°; C8-C9-C10-C11 75°; C9-C10-C11-C12 -59°; C10-C11-C12-C13 -62°; hydrogen bond O20-H···N16 2.12 Å | 0.000 |
| 2 | C1-C2-C5-C6 -114°; C7-C8-C9-C10 -58°; C8-C9-C10-C11 -57°; C9-C10-C11-C12 81°; C10-C11-C12-C13 -120° | 0.105 |
| 3 | C1-C2-C5-C6 1°; C7-C8-C9-C10 -66°; C8-C9-C10-C11 -62°; C9-C10-C11-C12 -66°; C10-C11-C12-C13 -87° | 0.163 |
| 4 | C1-C2-C5-C6 180°; C7-C8-C9-C10 -104°; C8-C9-C10-C11 -174°; C9-C10-C11-C12 65°; C10-C11-C12-C13 -107° | 0.174 |
| 5 | C1-C2-C5-C6 58°; C7-C8-C9-C10 -68°; C8-C9-C10-C11 -53°; C9-C10-C11-C12 85°; C10-C11-C12-C13 -125° | 0.205 |